# Conformers, computed (gas phase, atoms numbered as in the SMILES, hydrogens last, ±0.1 kcal/mol)

## C=C[C@@H]1CCC[C@H](CC)O1

conformer: shape | energy above the lowest (kcal/mol)
- 1: C1-C2-C3-C4 120°; C6-C7-C8-C9 177°; C2 on C3 equatorial; C8 on C7 equatorial | 0.00
- 2: C1-C2-C3-C4 -112°; C6-C7-C8-C9 177°; C2 on C3 equatorial; C8 on C7 equatorial | 0.35
- 3: C1-C2-C3-C4 119°; C6-C7-C8-C9 64°; C2 on C3 equatorial; C8 on C7 equatorial | 0.60
- 4: C1-C2-C3-C4 120°; C6-C7-C8-C9 -63°; C2 on C3 equatorial; C8 on C7 equatorial | 0.89
- 5: C1-C2-C3-C4 -112°; C6-C7-C8-C9 63°; C2 on C3 equatorial; C8 on C7 equatorial | 0.95

## N#CC[C@@H](N)CN

- 1: C2-C3-C4-N5 62°; C3-C4-N5-H11 170°; C3-C4-C6-N7 178°; C4-C6-N7-H15 165° | 0.00
- 2: C2-C3-C4-N5 55°; C3-C4-N5-H11 52°; C3-C4-C6-N7 -69°; C4-C6-N7-H15 159° | 0.16
- 3: C2-C3-C4-N5 -64°; C3-C4-N5-H11 173°; C3-C4-C6-N7 177°; C4-C6-N7-H15 163° | 0.52
- 4: C2-C3-C4-N5 -179°; C3-C4-N5-H11 -51°; C3-C4-C6-N7 -60°; C4-C6-N7-H15 -148° | 0.63
- 5: C2-C3-C4-N5 59°; C3-C4-N5-H11 58°; C3-C4-C6-N7 59°; C4-C6-N7-H15 75° | 0.80

## CNc1cc(CN)c(N)c(OC(F)(F)F)c1N

- 1: C1-N2-C3-C4 6°; C4-C5-C6-N7 -118°; C5-C6-N7-H25 -179°; C5-C8-N9-H27 -37°; C8-C10-O11-C12 92°; hydrogen bond N9-H···N7 2.17 Å | 0.00
- 2: C1-N2-C3-C4 -98°; C4-C5-C6-N7 122°; C5-C6-N7-H25 -62°; C5-C8-N9-H27 34°; C8-C10-O11-C12 -87°; hydrogen bond N9-H···N7 2.15 Å | 1.83
- 3: C1-N2-C3-C4 97°; C4-C5-C6-N7 -106°; C5-C6-N7-H25 -54°; C5-C8-N9-H27 39°; C8-C10-O11-C12 93° | 3.81
- 4: C1-N2-C3-C4 -8°; C4-C5-C6-N7 -98°; C5-C6-N7-H25 -55°; C5-C8-N9-H27 -30°; C8-C10-O11-C12 -92° | 4.13
- 5: C1-N2-C3-C4 -6°; C4-C5-C6-N7 94°; C5-C6-N7-H25 -60°; C5-C8-N9-H27 157°; C8-C10-O11-C12 -93° | 4.18

## NNC(F)(F)c1ccc2ncccc2c1

- 1: H16-N1-N2-C3 -35°; N1-N2-C3-F4 50°; N2-C3-C6-C7 62° | 0.00
- 2: H16-N1-N2-C3 35°; N1-N2-C3-F4 -48°; N2-C3-C6-C7 105° | 0.51
- 3: H16-N1-N2-C3 34°; N1-N2-C3-F4 -172°; N2-C3-C6-C7 51° | 0.65
- 4: H16-N1-N2-C3 35°; N1-N2-C3-F4 -169°; N2-C3-C6-C7 -146° | 1.03
- 5: H16-N1-N2-C3 -153°; N1-N2-C3-F4 -175°; N2-C3-C6-C7 53° | 1.77

## CC(=O)NCS(=O)(=O)NCS

- 1: C1-C2-N4-C5 172°; C2-N4-C5-S6 -94°; N4-C5-S6-O7 -54°; C5-S6-N9-C10 85°; S6-N9-C10-S11 86° | 0.00
- 2: C1-C2-N4-C5 -175°; C2-N4-C5-S6 101°; N4-C5-S6-O7 174°; C5-S6-N9-C10 86°; S6-N9-C10-S11 -141° | 0.86
- 3: C1-C2-N4-C5 -179°; C2-N4-C5-S6 97°; N4-C5-S6-O7 46°; C5-S6-N9-C10 79°; S6-N9-C10-S11 141° | 1.32
- 4: C1-C2-N4-C5 171°; C2-N4-C5-S6 -92°; N4-C5-S6-O7 -58°; C5-S6-N9-C10 82°; S6-N9-C10-S11 -175° | 1.81
- 5: C1-C2-N4-C5 28°; C2-N4-C5-S6 88°; N4-C5-S6-O7 -170°; C5-S6-N9-C10 107°; S6-N9-C10-S11 -160° | 3.59

## N#C[C@@](O)(Br)CN

- 1: C2-C3-O4-H8 -159°; C2-C3-C6-N7 171°; C3-C6-N7-H11 84°; hydrogen bond O4-H···N7 2.05 Å | 0.00
- 2: C2-C3-O4-H8 55°; C2-C3-C6-N7 180°; C3-C6-N7-H11 -56° | 2.34
- 3: C2-C3-O4-H8 54°; C2-C3-C6-N7 -54°; C3-C6-N7-H11 -60° | 2.37
- 4: C2-C3-O4-H8 52°; C2-C3-C6-N7 -54°; C3-C6-N7-H11 -80° | 3.74
- 5: C2-C3-O4-H8 59°; C2-C3-C6-N7 -52°; C3-C6-N7-H11 84° | 4.64